Proton affinity by substituent, computed (gas phase, 298.15 K, from a machine-learned potential, ±0.4 kcal/mol)

substituent      molecule               product                     proton affinity (kcal/mol)
nitro            NC(=O)CNC[N+](=O)[O-]  NC(=O)C[NH2+]C[N+](=O)[O-]  208.0
chloro           NC(=O)CNCCl            NC(=O)C[NH2+]CCl            214.0
trifluoromethyl  NC(=O)CNCC(F)(F)F      NC(=O)C[NH2+]CC(F)(F)F      214.5
formyl           NC(=O)CNCC=O           NC(=O)C[NH2+]CC=O           222.2
amino            NCNCC(N)=O             NC[NH2+]CC(N)=O             228.7
isopropyl        CC(C)CNCC(N)=O         CC(C)C[NH2+]CC(N)=O         229.0
tert-butyl       CC(C)(C)CNCC(N)=O      CC(C)(C)C[NH2+]CC(N)=O      229.6
aminomethyl      NCCNCC(N)=O            NCC[NH2+]CC(N)=O            233.8